Acidities of O=C=C(O)CC(F)(F)F, computed (gas phase, 298.15 K, machine-learned potential, ±0.5 kcal/mol):

ion formed: atom; deprotonation enthalpy (kcal/mol)
O=C=C([O-])CC(F)(F)F: O; 345.9